## Vibrations (calculated, gas phase, harmonic)

### O=C(S)Cc1ccc(C(F)(F)F)cc1, C9H7F3OS

Harmonic vibrations (cm^-1): 4, 21, 28, 55, 112, 167, 223, 285, 306, 341, 371, 402, 410, 416, 458, 507, 556, 585, 602, 639, 645, 698, 750, 784, 831, 854, 855, 878, 971, 976, 993, 1038, 1069, 1092, 1131, 1178, 1206, 1208, 1217, 1228, 1306, 1338, 1353, 1359, 1451, 1482, 1559, 1631, 1668, 1764, 2710, 3068, 3129, 3185, 3191, 3214, 3214
Zero-point energy: 375.1 kJ/mol
Entropy at 298.15 K (vibrations below 60 cm^-1 counted as 60): 477.1 J/(mol K)
Rotational constants (GHz): 1.511, 0.255, 0.245

### O=C(S)Cc1ccc(Cl)cc1, C8H7ClOS

Harmonic vibrations (cm^-1): 21, 28, 64, 138, 222, 285, 337, 353, 369, 397, 414, 455, 503, 578, 642, 657, 694, 751, 819, 841, 850, 871, 963, 971, 983, 1036, 1069, 1121, 1126, 1199, 1214, 1226, 1301, 1316, 1342, 1440, 1481, 1531, 1622, 1646, 1763, 2710, 3066, 3127, 3181, 3188, 3213, 3215
Zero-point energy: 337.0 kJ/mol
Entropy at 298.15 K (vibrations below 60 cm^-1 counted as 60): 429.7 J/(mol K)
Rotational constants (GHz): 2.064, 0.366, 0.344

### C#CCC(=O)SCCOC, C7H10O2S

Harmonic vibrations (cm^-1): 13, 38, 49, 88, 102, 145, 188, 228, 274, 308, 311, 367, 396, 495, 522, 601, 651, 661, 696, 744, 813, 927, 969, 986, 1022, 1077, 1088, 1175, 1186, 1209, 1238, 1246, 1284, 1320, 1327, 1417, 1439, 1469, 1482, 1500, 1512, 1527, 1742, 2182, 2981, 2997, 3033, 3054, 3059, 3081, 3115, 3144, 3144, 3464
Zero-point energy: 413.3 kJ/mol
Entropy at 298.15 K (vibrations below 60 cm^-1 counted as 60): 458.1 J/(mol K)
Rotational constants (GHz): 3.181, 0.474, 0.468

### C#CCC(=O)SC[N+](=O)[O-], C5H5NO3S

Harmonic vibrations (cm^-1): 24, 33, 56, 85, 114, 241, 256, 303, 307, 444, 449, 500, 555, 602, 606, 656, 681, 690, 831, 905, 909, 922, 989, 1108, 1226, 1246, 1294, 1316, 1388, 1426, 1448, 1627, 1764, 2186, 3054, 3107, 3111, 3188, 3460
Zero-point energy: 257.8 kJ/mol
Entropy at 298.15 K (vibrations below 60 cm^-1 counted as 60): 433.0 J/(mol K)
Rotational constants (GHz): 2.703, 0.637, 0.587